Calculated tautomers (isolated molecules, 298.15 K, ±0.3 to 0.6 kcal/mol)

| tautomer A | tautomer B | ΔH (A to B) (kcal/mol) | ΔG (A to B) (kcal/mol) | B at equilibrium (%) |
| --- | --- | --- | --- | --- |
| NC(=O)CNC(=O)C[N+](=O)[O-] | NC(O)=CNC(O)=C[N+](=O)[O-] | 29.2 | 29.8 | <1 |
| NC(=O)CNC(=O)C[N+](=O)[O-] | NC(=O)CNC(O)=C[N+](=O)[O-] | 10.4 | 11.1 | <1 |
| NC(=O)CNC(=O)C[N+](=O)[O-] | N=C(O)CN=C(O)C=[N+]([O-])O | 32.9 | 34.1 | <1 |
| NC(=O)CNC(=O)C[N+](=O)[O-] | NC(=O)CNC(=O)C=[N+]([O-])O | 5.2 | 5.1 | <1 |
| NCC[N+](=O)[O-] | NCC=[N+]([O-])O | 13.1 | 12.7 | <1 |
| CC(=O)Oc1cc(C(C)C)[nH]n1 | C=C(O)Oc1cc(C(C)C)[nH]n1 | 22.8 | 23.7 | <1 |
| CC(=O)Oc1cc(C(C)C)[nH]n1 | C=C(O)Oc1cc(C(C)C)n[nH]1 | 27.7 | 28.1 | <1 |
| CC(=O)Oc1cc(C(C)C)[nH]n1 | CC(=O)Oc1cc(C(C)C)n[nH]1 | 0.4 | 0.4 | 32 |
| CC(CN(C)C)OC(=O)CS(C)(=O)=O | CC(CN(C)C)OC(O)=CS(C)(=O)=O | 16.4 | 16.5 | <1 |